**Geometry (computed, gas phase, Å, at the energy minimum)**

C1CN[C@H]2CC[C@H]2[C@H](CCCc2nnn[nH]2)C1, C12H21N5:

Rotational constants (GHz): 0.927, 0.221, 0.199

38
C1CN[C@H]2CC[C@H]2[C@H](CCCc2nnn[nH]2)C1
C 1.279 1.251 2.139
C 0.955 2.732 1.978
N 1.093 3.236 0.617
C -0.047 3.014 -0.237
C 0.237 3.145 -1.741
C -0.676 1.928 -2.004
C -0.646 1.586 -0.492
C 0.237 0.412 -0.095
C -0.317 -0.894 -0.674
C 0.733 -1.992 -0.780
C 0.131 -3.359 -1.104
C -0.731 -3.841 0.010
N -0.371 -3.986 1.267
N -1.477 -4.417 1.931
N -2.481 -4.533 1.135
N -2.028 -4.173 -0.081
C 0.335 0.285 1.432
H 2.300 1.085 1.781
H 1.287 1.010 3.205
H -0.069 2.933 2.305
H 1.612 3.310 2.631
H 1.923 2.844 0.191
H -0.846 3.689 0.076
H 1.282 2.921 -1.957
H -0.021 4.088 -2.216
H -1.668 2.214 -2.348
H -0.282 1.170 -2.680
H -1.632 1.435 -0.045
H 1.243 0.568 -0.509
H -0.745 -0.718 -1.665
H -1.141 -1.225 -0.032
H 1.288 -2.079 0.155
H 1.453 -1.731 -1.559
H 0.925 -4.090 -1.262
H -0.456 -3.311 -2.023
H -2.643 -4.179 -0.875
H 0.640 -0.732 1.687
H -0.676 0.404 1.839

COC[C@H]1C[C@H]1N(C)C, C7H15NO:

Rotational constants (GHz): 2.496, 1.063, 0.836

24
COC[C@H]1C[C@H]1N(C)C
C -1.252 -0.301 3.048
O -0.167 -0.511 2.177
C -0.580 -1.187 1.002
C 0.602 -1.365 0.105
C 0.363 -1.639 -1.358
C 0.948 -0.329 -0.926
N 0.126 0.837 -1.048
C 0.136 1.329 -2.414
C 0.566 1.873 -0.126
H -1.723 -1.248 3.330
H -2.010 0.340 2.587
H -0.866 0.184 3.940
H -1.000 -2.163 1.274
H -1.354 -0.609 0.487
H 1.440 -1.872 0.564
H -0.665 -1.607 -1.690
H 0.994 -2.356 -1.860
H 2.014 -0.184 -1.114
H -0.547 2.173 -2.503
H 1.138 1.662 -2.728
H -0.191 0.542 -3.089
H 0.556 1.481 0.889
H -0.112 2.723 -0.187
H 1.582 2.226 -0.359

COC[C@H]1C[C@@H]1N(C)C, C7H15NO:

Rotational constants (GHz): 3.070, 0.846, 0.711

24
COC[C@H]1C[C@@H]1N(C)C
C 2.396 -2.706 0.436
O 1.343 -1.792 0.625
C 1.799 -0.457 0.555
C 0.643 0.459 0.783
C 0.647 1.830 0.155
C -0.277 0.766 -0.353
N -1.671 0.893 -0.060
C -2.329 1.750 -1.031
C -2.302 -0.415 -0.014
H 2.871 -2.566 -0.541
H 1.974 -3.705 0.488
H 3.160 -2.597 1.213
H 2.244 -0.264 -0.431
H 2.582 -0.292 1.306
H 0.168 0.383 1.751
H 0.196 2.629 0.723
H 1.493 2.109 -0.456
H -0.022 0.309 -1.312
H -1.850 2.727 -1.038
H -2.288 1.335 -2.050
H -3.375 1.876 -0.756
H -2.267 -0.928 -0.987
H -1.791 -1.039 0.716
H -3.345 -0.306 0.278

CSCC[C@H](Cl)C(C)(C)C, C8H17ClS:

Rotational constants (GHz): 1.360, 0.586, 0.488

27
CSCC[C@H](Cl)C(C)(C)C
C 0.233 2.980 2.008
S -1.287 2.728 1.077
C -1.685 1.042 1.589
C -0.735 -0.028 1.061
C -0.728 -0.140 -0.454
Cl -2.361 -0.733 -0.966
C 0.389 -1.010 -1.056
C 1.733 -0.357 -0.714
C 0.359 -2.436 -0.514
C 0.255 -1.035 -2.578
H 0.065 2.796 3.068
H 1.042 2.348 1.646
H 0.518 4.021 1.873
H -2.695 0.862 1.225
H -1.715 1.014 2.679
H 0.277 0.194 1.401
H -1.017 -0.989 1.494
H -0.659 0.858 -0.888
H 1.963 -0.414 0.349
H 1.750 0.692 -1.016
H 2.531 -0.872 -1.249
H -0.597 -2.913 -0.723
H 0.530 -2.461 0.562
H 1.145 -3.025 -0.989
H 1.101 -1.569 -3.013
H -0.661 -1.532 -2.890
H 0.248 -0.022 -2.984

CN(C)CC(=N)OCc1ccc(C(F)(F)F)cc1, C12H15F3N2O:

Rotational constants (GHz): 0.741, 0.205, 0.177

33
CN(C)CC(=N)OCc1ccc(C(F)(F)F)cc1
C 0.389 -2.667 -0.340
N -0.006 -2.154 -1.644
C -0.535 -3.233 -2.460
C 1.124 -1.525 -2.318
C 1.430 -0.198 -1.686
N 2.391 -0.052 -0.873
O 0.520 0.730 -2.092
C 0.507 1.969 -1.405
C -0.005 1.840 0.008
C -0.858 0.794 0.356
C -1.354 0.704 1.649
C -1.000 1.659 2.597
C -1.579 1.575 3.978
F -1.696 0.308 4.393
F -2.807 2.112 4.030
F -0.833 2.223 4.878
C -0.149 2.703 2.259
C 0.350 2.787 0.965
H 0.800 -1.867 0.271
H 1.150 -3.458 -0.424
H -0.485 -3.080 0.161
H -0.870 -2.840 -3.419
H -1.388 -3.683 -1.954
H 0.210 -4.021 -2.644
H 0.849 -1.357 -3.359
H 2.029 -2.145 -2.281
H 2.445 0.885 -0.485
H -0.159 2.600 -1.991
H 1.498 2.433 -1.418
H -1.114 0.043 -0.381
H -2.008 -0.111 1.924
H 0.132 3.435 3.002
H 1.024 3.592 0.703

C=C[C@H]1C(=O)N[C@H]1CC(C)=O, C8H11NO2:

Rotational constants (GHz): 1.945, 0.694, 0.573

22
C=C[C@H]1C(=O)N[C@H]1CC(C)=O
C -1.379 0.722 2.617
C -1.619 -0.133 1.623
C -1.832 0.267 0.202
C -1.576 1.741 -0.173
O -2.034 2.803 0.162
N -0.602 1.384 -1.059
C -0.706 -0.055 -0.839
C 0.560 -0.692 -0.317
C 1.696 -0.610 -1.314
C 2.982 -1.289 -0.926
O 1.573 -0.016 -2.365
H -1.240 0.366 3.628
H -1.343 1.789 2.445
H -1.679 -1.195 1.836
H -2.807 -0.067 -0.155
H -0.069 1.905 -1.735
H -1.069 -0.589 -1.717
H 0.392 -1.742 -0.061
H 0.880 -0.200 0.606
H 2.812 -2.360 -0.813
H 3.324 -0.915 0.039
H 3.739 -1.113 -1.683